Acidities, computed (gas phase, 298.15 K, ±1.8 kJ/mol)

**C=NOC(=O)CC**

| ion formed | atom | deprotonation enthalpy (kJ/mol) |
| --- | --- | --- |
| C=NOC(=O)[CH-]C | C | 1539 |

**CC(C)(C)C(N)(O)Cc1ccncc1**

| ion formed | atom | deprotonation enthalpy (kJ/mol) |
| --- | --- | --- |
| CC(C)(C)C(N)([O-])Cc1ccncc1 | O | 1497 |
| CC(C)(C)C([NH-])(O)Cc1ccncc1 | N | 1558 |

**CSc1cc(OC(C)=O)c(SC)o1**

| ion formed | atom | deprotonation enthalpy (kJ/mol) |
| --- | --- | --- |
| [CH2-]C(=O)Oc1cc(SC)oc1SC | C | 1498 |

**C1NC2CSCC12**

| ion formed | atom | deprotonation enthalpy (kJ/mol) |
| --- | --- | --- |
| C1[N-]C2CSCC12 | N | 1620 |

**COC(=O)CSC**

| ion formed | atom | deprotonation enthalpy (kJ/mol) |
| --- | --- | --- |
| COC(=O)[CH-]SC | C | 1506 |

**OCc1ccn[nH]1**

| ion formed | atom | deprotonation enthalpy (kJ/mol) |
| --- | --- | --- |
| OCc1ccn[n-]1 | N | 1450 |
| [O-]Cc1ccn[nH]1 | O | 1506 |